Effects of one substituent, calculated (isolated molecules, 298.15 K, machine-learned potential, ±0.02 eV):

Bond dissociation enthalpy:

substituent: molecule | product | bond dissociation enthalpy (eV)
vinyl: C=CCC(C)N | [CH2]C=C + C[CH]N | 2.971
ethynyl: C#CCC(C)N | C#C[CH2] + C[CH]N | 3.165
amino: CC(N)CN | C[CH]N + [CH2]N | 3.328
acetamido: CC(=O)NCC(C)N | [CH2]NC(C)=O + C[CH]N | 3.399
acetyl: CC(=O)CC(C)N | [CH2]C(C)=O + C[CH]N | 3.417
cyclopropyl: CC(N)CC1CC1 | C[CH]N + [CH2]C1CC1 | 3.477
tert-butyl: CC(N)CC(C)(C)C | C[CH]N + [CH2]C(C)(C)C | 3.491
carboxy: CC(N)CC(=O)O | C[CH]N + [CH2]C(=O)O | 3.504
methoxy: COCC(C)N | [CH2]OC + C[CH]N | 3.510
methyl: CCC(C)N | [CH2]C + C[CH]N | 3.552
hydroxy: CC(N)CO | C[CH]N + [CH2]O | 3.562
isopropyl: CC(C)CC(C)N | [CH2]C(C)C + C[CH]N | 3.563
ethyl: CCCC(C)N | [CH2]CC + C[CH]N | 3.564
chloro: CC(N)CCl | C[CH]N + [CH2]Cl | 3.597
aminomethyl: CC(N)CCN | C[CH]N + [CH2]CN | 3.600
H: CC(C)N | [CH3] + C[CH]N | 3.606
acetoxy: CC(=O)OCC(C)N | [CH2]OC(C)=O + C[CH]N | 3.619
bromo: CC(N)CBr | C[CH]N + [CH2]Br | 3.649
hydroxymethyl: CC(N)CCO | C[CH]N + [CH2]CO | 3.713
fluoro: CC(N)CF | C[CH]N + [CH2]F | 3.728

Deprotonation enthalpy:

substituent: molecule | product | deprotonation enthalpy (eV)
nitro: CC(C)(C)CC(N)C[N+](=O)[O-] | CC(C)(C)CC(N)[CH-][N+](=O)[O-] | 15.175
formyl: CC(C)(C)CC(N)CC=O | CC(C)(C)CC(N)[CH-]C=O | 15.496
acetyl: CC(=O)CC(N)CC(C)(C)C | CC(=O)[CH-]C(N)CC(C)(C)C | 15.600
methylsulfonyl: CC(C)(C)CC(N)CS(C)(=O)=O | CC(C)(C)CC(N)[CH-]S(C)(=O)=O | 15.734
carboxy: CC(C)(C)CC(N)CC(=O)O | CC(C)(C)CC(N)[CH-]C(=O)O | 15.836
methoxycarbonyl: COC(=O)CC(N)CC(C)(C)C | COC(=O)[CH-]C(N)CC(C)(C)C | 15.930
cyano: CC(C)(C)CC(N)CC#N | CC(C)(C)CC(N)[CH-]C#N | 16.019
carbamoyl: CC(C)(C)CC(N)CC(N)=O | CC(C)(C)CC(N)[CH-]C(N)=O | 16.101

Proton affinity:

substituent: molecule | product | proton affinity (eV)
hydroxy: NC(=O)c1ncccc1O | NC(=O)c1[nH+]cccc1O | 9.324
formyl: NC(=O)c1ncccc1C=O | NC(=O)c1[nH+]cccc1C=O | 9.453
carboxy: NC(=O)c1ncccc1C(=O)O | NC(=O)c1[nH+]cccc1C(=O)O | 9.481
H: NC(=O)c1ccccn1 (2-carbamoylpyridine) | NC(=O)c1cccc[nH+]1 | 9.535
hydroxymethyl: NC(=O)c1ncccc1CO | NC(=O)c1[nH+]cccc1CO | 9.613
acetoxy: CC(=O)Oc1cccnc1C(N)=O | CC(=O)Oc1ccc[nH+]c1C(N)=O | 9.662
vinyl: C=Cc1cccnc1C(N)=O | C=Cc1ccc[nH+]c1C(N)=O | 9.694
tert-butyl: CC(C)(C)c1cccnc1C(N)=O | CC(C)(C)c1ccc[nH+]c1C(N)=O | 9.713
isopropyl: CC(C)c1cccnc1C(N)=O | CC(C)c1ccc[nH+]c1C(N)=O | 9.729
allyl: C=CCc1cccnc1C(N)=O | C=CCc1ccc[nH+]c1C(N)=O | 9.750
methylthio: CSc1cccnc1C(N)=O | CSc1ccc[nH+]c1C(N)=O | 9.870